# Computed isomers (gas phase, 298.15 K, machine-learned potential, ±0.3 kcal/mol)

## C6H10O2

isomer                ΔH relative to the lowest isomer listed (kcal/mol)
C=COCC(=C)OC          26.0
COC/C=C/C(C)=O        6.0
CC(=O)[C@@H](O)C1CC1  0.0

## C16H28S

isomer                                         ΔH relative to the lowest isomer listed (kcal/mol)
C1CCS[C@@H]2[C@@H](CC1)CCC[C@@H]1CCCC[C@@H]12  4.4
C1CCS[C@@H]2[C@@H](CC1)CCC[C@H]1CCCC[C@@H]12   3.7
C1CCS[C@@H]2[C@H](CC1)CCC[C@@H]1CCCC[C@@H]12   3.2
C1CCS[C@@H]2[C@@H](CC1)CCC[C@@H]1CCCC[C@H]12   0.0